Calculated conformers (gas phase, atoms numbered as in the SMILES, hydrogens last, machine-learned potential, ±0.4 kJ/mol)

N#C[C@@](O)(CC(N)=O)c1ccc(F)cc1

conformer: shape | relative energy (kJ/mol)
1: C2-C3-O4-H16 75°; C2-C3-C5-C6 -61°; C3-C5-C6-N7 140°; C5-C6-N7-H19 -178°; C2-C3-C9-C10 147°; hydrogen bond O4-H···O8 1.84 Å | 0.00
2: C2-C3-O4-H16 154°; C2-C3-C5-C6 -178°; C3-C5-C6-N7 -130°; C5-C6-N7-H19 6°; C2-C3-C9-C10 138°; hydrogen bond O4-H···O8 1.84 Å | 5.27

N#C[C@@](O)(CC(N)=O)c1ccc([N+](=O)[O-])cc1

1: C2-C3-O4-H18 76°; C2-C3-C5-C6 -63°; C3-C5-C6-N7 142°; C5-C6-N7-H21 -8°; C2-C3-C9-C10 -38°; hydrogen bond O4-H···O8 1.82 Å | 0.00
2: C2-C3-O4-H18 155°; C2-C3-C5-C6 -178°; C3-C5-C6-N7 -134°; C5-C6-N7-H21 3°; C2-C3-C9-C10 137°; hydrogen bond O4-H···O8 1.84 Å | 5.38
3: C2-C3-O4-H18 76°; C2-C3-C5-C6 -62°; C3-C5-C6-N7 140°; C5-C6-N7-H21 -178°; C2-C3-C9-C10 80°; hydrogen bond O4-H···O8 1.81 Å | 9.92
4: C2-C3-O4-H18 -61°; C2-C3-C5-C6 63°; C3-C5-C6-N7 170°; C5-C6-N7-H21 3°; C2-C3-C9-C10 -18° | 20.72

N#C[C@@](O)(CC1CC1)c1ccc(Cl)cc1

1: C2-C3-O4-H16 -66°; C2-C3-C5-C6 59°; C3-C5-C6-C7 156°; C2-C3-C9-C10 164° | 0.00
2: C2-C3-O4-H16 76°; C2-C3-C5-C6 -63°; C3-C5-C6-C7 -87°; C2-C3-C9-C10 144° | 0.29
3: C2-C3-O4-H16 -65°; C2-C3-C5-C6 63°; C3-C5-C6-C7 -86°; C2-C3-C9-C10 165° | 0.33
4: C2-C3-O4-H16 -62°; C2-C3-C5-C6 -180°; C3-C5-C6-C7 -90°; C2-C3-C9-C10 147° | 3.25

N#C[C@@](O)(CC1CC1)c1ccc([N+](=O)[O-])cc1

1: C2-C3-O4-H18 76°; C2-C3-C5-C6 -63°; C3-C5-C6-C7 -86°; C2-C3-C9-C10 -42°; C11-C12-N13-O14 -1° | 0.00
2: C2-C3-O4-H18 -63°; C2-C3-C5-C6 60°; C3-C5-C6-C7 157°; C2-C3-C9-C10 -21°; C11-C12-N13-O14 180° | 0.96
3: C2-C3-O4-H18 -62°; C2-C3-C5-C6 63°; C3-C5-C6-C7 -155°; C2-C3-C9-C10 -18°; C11-C12-N13-O14 180° | 1.41
4: C2-C3-O4-H18 -58°; C2-C3-C5-C6 -59°; C3-C5-C6-C7 88°; C2-C3-C9-C10 153°; C11-C12-N13-O14 178° | 3.20
5: C2-C3-O4-H18 66°; C2-C3-C5-C6 60°; C3-C5-C6-C7 158°; C2-C3-C9-C10 -26°; C11-C12-N13-O14 -1° | 4.53

N#C[C@@](O)(CC1CCC1)B(O)O

1: C2-C3-O4-H13 65°; C2-C3-C5-C6 -59°; C3-C5-C6-C7 -71°; C2-C3-B10-O11 -63°; C3-B10-O11-H23 180°; hydrogen bond O12-H···O4 2.10 Å | 0.00
2: C2-C3-O4-H13 64°; C2-C3-C5-C6 175°; C3-C5-C6-C7 176°; C2-C3-B10-O11 133°; C3-B10-O11-H23 -5°; hydrogen bond O11-H···O4 2.13 Å | 10.00
3: C2-C3-O4-H13 69°; C2-C3-C5-C6 58°; C3-C5-C6-C7 179°; C2-C3-B10-O11 -180°; C3-B10-O11-H23 -178° | 11.89
4: C2-C3-O4-H13 -51°; C2-C3-C5-C6 -59°; C3-C5-C6-C7 78°; C2-C3-B10-O11 -32°; C3-B10-O11-H23 9° | 15.11
5: C2-C3-O4-H13 -42°; C2-C3-C5-C6 176°; C3-C5-C6-C7 176°; C2-C3-B10-O11 -45°; C3-B10-O11-H23 7°; hydrogen bond O12-H···O4 2.23 Å | 15.88

N#C[C@@](O)(CC1CCC1)C(F)(F)F

1: C2-C3-O4-H14 -56°; C2-C3-C5-C6 -59°; C3-C5-C6-C7 -73°; C2-C3-C10-F11 64° | 0.00
2: C2-C3-O4-H14 -56°; C2-C3-C5-C6 64°; C3-C5-C6-C7 -173°; C2-C3-C10-F11 -49° | 2.92
3: C2-C3-O4-H14 175°; C2-C3-C5-C6 -61°; C3-C5-C6-C7 -177°; C2-C3-C10-F11 -66° | 7.51
4: C2-C3-O4-H14 -57°; C2-C3-C5-C6 58°; C3-C5-C6-C7 -169°; C2-C3-C10-F11 67° | 9.22
5: C2-C3-O4-H14 -57°; C2-C3-C5-C6 -70°; C3-C5-C6-C7 -79°; C2-C3-C10-F11 63° | 11.97